**Computed vibrations (isolated molecules, harmonic)**

CC(=O)NCC(=O)Cc1ccncc1, C10H12N2O2:

Harmonic vibrations (cm^-1): 17, 23, 38, 49, 52, 103, 120, 185, 212, 277, 298, 344, 383, 456, 461, 483, 497, 591, 628, 639, 649, 678, 757, 807, 833, 848, 886, 933, 981, 1000, 1004, 1006, 1010, 1013, 1062, 1092, 1094, 1115, 1187, 1221, 1232, 1242, 1246, 1266, 1276, 1314, 1371, 1389, 1412, 1447, 1481, 1482, 1485, 1498, 1531, 1549, 1612, 1644, 1740, 1775, 3024, 3052, 3060, 3065, 3129, 3147, 3148, 3174, 3176, 3191, 3196, 3628
Zero-point energy: 550 kJ/mol
Entropy at 298.15 K (vibrations below 60 cm^-1 counted as 60): 499.7 J/(mol K)
Rotational constants (GHz): 1.276, 0.320, 0.297

CC(=O)OCC(=O)CC(C)(C)C, C9H16O3:

Harmonic vibrations (cm^-1): 33, 58, 67, 87, 100, 118, 175, 227, 252, 285, 294, 308, 312, 328, 361, 396, 408, 421, 455, 537, 599, 623, 731, 750, 835, 860, 917, 940, 955, 957, 968, 998, 1024, 1051, 1068, 1072, 1105, 1139, 1215, 1244, 1273, 1279, 1305, 1317, 1348, 1398, 1404, 1411, 1412, 1436, 1462, 1478, 1481, 1488, 1488, 1491, 1498, 1513, 1519, 1529, 1783, 1807, 3020, 3024, 3028, 3034, 3066, 3068, 3090, 3094, 3101, 3102, 3107, 3114, 3122, 3131, 3143, 3184
Zero-point energy: 633 kJ/mol
Entropy at 298.15 K (vibrations below 60 cm^-1 counted as 60): 490.5 J/(mol K)
Rotational constants (GHz): 1.931, 0.499, 0.482

CC(=O)OCC(=O)CC(C)C, C8H14O3:

Harmonic vibrations (cm^-1): 27, 42, 54, 83, 93, 118, 155, 230, 258, 268, 298, 317, 350, 390, 423, 454, 470, 602, 645, 736, 795, 844, 879, 894, 934, 968, 978, 1004, 1021, 1060, 1073, 1139, 1142, 1181, 1208, 1255, 1276, 1311, 1324, 1372, 1393, 1407, 1411, 1418, 1424, 1453, 1467, 1481, 1488, 1495, 1502, 1512, 1520, 1793, 1810, 3009, 3025, 3027, 3046, 3061, 3065, 3068, 3097, 3104, 3113, 3122, 3124, 3145, 3184
Zero-point energy: 559 kJ/mol
Entropy at 298.15 K (vibrations below 60 cm^-1 counted as 60): 475.8 J/(mol K)
Rotational constants (GHz): 2.834, 0.477, 0.462

CC(=O)OCC(=O)C[C@H]1CO1, C7H10O4:

Harmonic vibrations (cm^-1): 50, 58, 78, 92, 111, 131, 163, 265, 312, 331, 357, 425, 454, 552, 602, 621, 716, 783, 832, 856, 869, 931, 956, 1000, 1025, 1072, 1081, 1091, 1120, 1160, 1183, 1192, 1260, 1279, 1296, 1310, 1349, 1403, 1415, 1445, 1469, 1473, 1481, 1488, 1549, 1785, 1806, 3041, 3068, 3070, 3112, 3120, 3127, 3136, 3144, 3184, 3221
Zero-point energy: 440 kJ/mol
Entropy at 298.15 K (vibrations below 60 cm^-1 counted as 60): 447.5 J/(mol K)
Rotational constants (GHz): 2.110, 0.721, 0.640